## Geometry and vibrations (computed, isolated molecules, Å, at the energy minimum)

### CC(=O)NCC(=S)Cc1ccccc1, C11H13NOS

Vibrational wavenumbers, cm⁻¹: 16, 28, 43, 51, 63, 91, 117, 184, 215, 237, 269, 354, 409, 411, 439, 463, 477, 545, 599, 619, 628, 639, 711, 738, 782, 813, 859, 918, 932, 961, 986, 990, 1008, 1008, 1019, 1050, 1061, 1083, 1115, 1166, 1176, 1201, 1204, 1221, 1255, 1269, 1298, 1326, 1344, 1366, 1377, 1409, 1478, 1482, 1487, 1490, 1498, 1532, 1547, 1634, 1651, 1741, 3006, 3043, 3050, 3057, 3122, 3136, 3158, 3172, 3176, 3189, 3199, 3210, 3595
Zero-point energy: 5.963 eV
Entropy at 298.15 K (vibrations below 60 cm^-1 counted as 60): 508.3 J/(mol K)
Rotational constants (GHz): 0.890, 0.339, 0.282

27
CC(=O)NCC(=S)Cc1ccccc1 C11H13NOS
C -0.013 0.681 -1.900
C -2.066 1.956 -1.896
H 1.654 -1.351 1.985
N 0.681 -1.544 1.811
S 2.799 -0.637 -0.087
H 1.793 1.839 -1.879
O -1.358 -2.083 2.598
C 0.417 -1.888 4.197
H -1.975 -0.188 -1.913
H -0.143 -2.387 0.084
H 0.034 -1.442 -2.165
C 1.252 -0.916 -0.492
C 0.213 -1.422 0.463
H 0.099 -0.992 4.726
C 0.720 -0.643 -1.878
H 0.022 -2.750 4.728
H -0.653 -0.753 0.420
H 1.552 -0.626 -2.579
C -1.404 0.732 -1.902
C -1.339 3.140 -1.886
H -3.146 1.983 -1.900
C -0.177 -1.860 2.812
H -1.853 4.091 -1.882
C 0.711 1.874 -1.889
C 0.052 3.097 -1.883
H 1.504 -1.926 4.188
H 0.623 4.014 -1.879

### CCCC(=S)OCSC, C6H12OS2

Vibrational wavenumbers, cm⁻¹: 45, 55, 74, 91, 120, 163, 193, 218, 267, 336, 366, 387, 405, 579, 643, 695, 721, 773, 810, 881, 892, 909, 980, 986, 1030, 1055, 1089, 1108, 1197, 1245, 1280, 1292, 1317, 1351, 1364, 1375, 1388, 1424, 1460, 1477, 1483, 1492, 1496, 1509, 1515, 3029, 3047, 3048, 3057, 3084, 3086, 3108, 3116, 3121, 3138, 3150, 3156
Zero-point energy: 4.753 eV
Entropy at 298.15 K (vibrations below 60 cm^-1 counted as 60): 447.7 J/(mol K)
Rotational constants (GHz): 1.489, 0.836, 0.651

21
CCCC(=S)OCSC C6H12OS2
C -0.626 -0.262 -2.294
H -0.559 0.172 2.954
H 2.916 1.278 1.933
H -2.531 -0.931 -1.536
H -0.605 -1.558 2.478
C -1.679 -0.352 -1.184
C -1.123 -1.029 0.037
H -0.351 -1.275 -2.589
H 1.476 1.651 2.897
C 0.615 0.511 -1.871
H -1.088 0.214 -3.160
H -2.018 0.646 -0.905
S -0.794 -2.622 0.126
C 1.838 1.154 1.999
O -0.903 -0.130 1.005
C -0.262 -0.562 2.211
H 1.376 1.588 1.116
H 0.357 1.523 -1.555
H 1.120 0.017 -1.040
S 1.519 -0.619 2.073
H 1.323 0.586 -2.694